Computed reaction enthalpies from bond strengths (isolated molecules, 298.15 K, bond dissociation enthalpies in kJ/mol, from a machine-learned potential, ±3 kJ/mol)

C[Si](C)(C)CC(C#N)c1ccc(C#N)cc1 + OO → N#Cc1ccc(O)cc1 + C[Si](C)(C)CC(O)C#N
Broken: C-C in C[Si](C)(C)CC(C#N)c1ccc(C#N)cc1 378, O-O in OO 210
Formed: C-O in N#Cc1ccc(O)cc1 471, C-O in C[Si](C)(C)CC(O)C#N 342
ΔH = 588 - 813 = -225 kJ/mol

Cc1ccc(C(C)C#N)cc1 + ClCl → CC(C#N)c1ccc(Cl)cc1 + CCl
Broken: C-C in Cc1ccc(C(C)C#N)cc1 434, Cl-Cl in ClCl 242
Formed: C-Cl in CC(C#N)c1ccc(Cl)cc1 406, C-Cl in CCl 350
ΔH = 676 - 756 = -80 kJ/mol